# Conformers, computed (isolated molecules, atoms numbered as in the SMILES, hydrogens last, from a machine-learned potential, ±0.004 eV)

## COC[C@@H]1COC(=O)[C@H]1S

{"conformer": "1", "shape": "C1-O2-C3-C4 176°; O2-C3-C4-C5 59°; C7-C9-S10-H20 -35°", "relative_energy_ev": 0.000}
{"conformer": "2", "shape": "C1-O2-C3-C4 179°; O2-C3-C4-C5 -65°; C7-C9-S10-H20 -50°", "relative_energy_ev": 0.003}
{"conformer": "3", "shape": "C1-O2-C3-C4 -178°; O2-C3-C4-C5 -59°; C7-C9-S10-H20 -35°", "relative_energy_ev": 0.016}
{"conformer": "4", "shape": "C1-O2-C3-C4 180°; O2-C3-C4-C5 58°; C7-C9-S10-H20 -49°", "relative_energy_ev": 0.026}
{"conformer": "5", "shape": "C1-O2-C3-C4 180°; O2-C3-C4-C5 62°; C7-C9-S10-H20 -173°", "relative_energy_ev": 0.058}

## COC[C@@H]1COC(=O)[C@@H]1c1ccc(C)cc1

{"conformer": "1", "shape": "C1-O2-C3-C4 180°; O2-C3-C4-C5 -64°; C7-C9-C10-C11 -24°", "relative_energy_ev": 0.000}
{"conformer": "2", "shape": "C1-O2-C3-C4 -173°; O2-C3-C4-C5 -177°; C7-C9-C10-C11 -30°", "relative_energy_ev": 0.003}
{"conformer": "3", "shape": "C1-O2-C3-C4 171°; O2-C3-C4-C5 54°; C7-C9-C10-C11 -27°", "relative_energy_ev": 0.004}
{"conformer": "4", "shape": "C1-O2-C3-C4 177°; O2-C3-C4-C5 -62°; C7-C9-C10-C11 -33°", "relative_energy_ev": 0.020}

## COC[C@@H]1COC(=O)[C@@H]1c1ccc(N)cc1

{"conformer": "1", "shape": "C1-O2-C3-C4 180°; O2-C3-C4-C5 -63°; C7-C9-C10-C11 -25°; C12-C13-N14-H28 27°", "relative_energy_ev": 0.000}
{"conformer": "2", "shape": "C1-O2-C3-C4 -173°; O2-C3-C4-C5 -177°; C7-C9-C10-C11 -30°; C12-C13-N14-H28 26°", "relative_energy_ev": 0.002}
{"conformer": "3", "shape": "C1-O2-C3-C4 171°; O2-C3-C4-C5 54°; C7-C9-C10-C11 155°; C12-C13-N14-H28 -156°", "relative_energy_ev": 0.004}
{"conformer": "4", "shape": "C1-O2-C3-C4 179°; O2-C3-C4-C5 -61°; C7-C9-C10-C11 -33°; C12-C13-N14-H28 26°", "relative_energy_ev": 0.020}

## COC[C@@H]1COC(=O)[C@H]1c1ccc(N)cc1

{"conformer": "1", "shape": "C1-O2-C3-C4 179°; O2-C3-C4-C5 60°; C7-C9-C10-C11 42°; C12-C13-N14-H28 -156°", "relative_energy_ev": 0.000}
{"conformer": "2", "shape": "C1-O2-C3-C4 178°; O2-C3-C4-C5 61°; C7-C9-C10-C11 -142°; C12-C13-N14-H28 -27°", "relative_energy_ev": 0.011}
{"conformer": "3", "shape": "C1-O2-C3-C4 -178°; O2-C3-C4-C5 -61°; C7-C9-C10-C11 48°; C12-C13-N14-H28 -27°", "relative_energy_ev": 0.023}
{"conformer": "4", "shape": "C1-O2-C3-C4 -178°; O2-C3-C4-C5 177°; C7-C9-C10-C11 -167°; C12-C13-N14-H28 28°", "relative_energy_ev": 0.054}

## COC[C@@H]1COC(=O)[C@@H]1c1ccc([N+](=O)[O-])cc1

{"conformer": "1", "shape": "C1-O2-C3-C4 172°; O2-C3-C4-C5 55°; C7-C9-C10-C11 158°; C12-C13-N14-O15 0°", "relative_energy_ev": 0.000}
{"conformer": "2", "shape": "C1-O2-C3-C4 179°; O2-C3-C4-C5 -64°; C7-C9-C10-C11 -23°; C12-C13-N14-O15 0°", "relative_energy_ev": 0.016}
{"conformer": "3", "shape": "C1-O2-C3-C4 -176°; O2-C3-C4-C5 -178°; C7-C9-C10-C11 152°; C12-C13-N14-O15 -1°", "relative_energy_ev": 0.022}
{"conformer": "4", "shape": "C1-O2-C3-C4 177°; O2-C3-C4-C5 -61°; C7-C9-C10-C11 149°; C12-C13-N14-O15 179°", "relative_energy_ev": 0.055}

## COC[C@@H]1COC(=O)[C@H]1c1ccc([N+](=O)[O-])cc1

{"conformer": "1", "shape": "C1-O2-C3-C4 -180°; O2-C3-C4-C5 61°; C7-C9-C10-C11 42°; C12-C13-N14-O15 -179°", "relative_energy_ev": 0.000}
{"conformer": "2", "shape": "C1-O2-C3-C4 -179°; O2-C3-C4-C5 -61°; C7-C9-C10-C11 42°; C12-C13-N14-O15 179°", "relative_energy_ev": 0.038}
{"conformer": "3", "shape": "C1-O2-C3-C4 -179°; O2-C3-C4-C5 -61°; C7-C9-C10-C11 -135°; C12-C13-N14-O15 1°", "relative_energy_ev": 0.039}
{"conformer": "4", "shape": "C1-O2-C3-C4 -180°; O2-C3-C4-C5 -64°; C7-C9-C10-C11 18°; C12-C13-N14-O15 1°", "relative_energy_ev": 0.077}
{"conformer": "5", "shape": "C1-O2-C3-C4 178°; O2-C3-C4-C5 -178°; C7-C9-C10-C11 47°; C12-C13-N14-O15 179°", "relative_energy_ev": 0.087}